**Vibrations of CO[C@@H](C=O)/C=C/CC(C)=O, C8H12O3 (computed, isolated molecules, harmonic)**

Vibrational wavenumbers, cm⁻¹: 25, 38, 57, 71, 91, 108, 139, 173, 208, 228, 257, 329, 378, 423, 449, 486, 542, 601, 632, 792, 840, 873, 907, 986, 999, 1005, 1039, 1056, 1109, 1146, 1164, 1184, 1188, 1227, 1256, 1275, 1303, 1327, 1334, 1370, 1398, 1402, 1472, 1480, 1481, 1489, 1499, 1518, 1717, 1776, 1784, 2958, 2964, 3008, 3039, 3053, 3076, 3110, 3118, 3144, 3151, 3152, 3165
Zero-point energy: 494 kJ/mol
Entropy at 298.15 K (vibrations below 60 cm^-1 counted as 60): 481.8 J/(mol K)
Rotational constants (GHz): 1.782, 0.543, 0.441